Deprotonation enthalpies, computed (isolated molecules, 298.15 K, ±0.02 eV):

COC(=O)C(N)C(=O)NCCl

| ion formed | atom | deprotonation enthalpy (eV) |
| --- | --- | --- |
| COC(=O)[C-](N)C(=O)NCCl | C | 14.642 |
| COC(=O)C(N)C(=O)[N-]CCl | N | 14.782 |

COC(=O)C(N)C(=O)NCF

| ion formed | atom | deprotonation enthalpy (eV) |
| --- | --- | --- |
| COC(=O)[C-](N)C(=O)NCF | C | 14.748 |
| COC(=O)C(N)C(=O)[N-]CF | N | 14.982 |
| COC(=O)C([NH-])C(=O)NCF | N | 15.917 |

COC(=O)C(N)C(=O)NCN(C)C

| ion formed | atom | deprotonation enthalpy (eV) |
| --- | --- | --- |
| COC(=O)[C-](N)C(=O)NCN(C)C | C | 15.027 |
| COC(=O)C(N)C(=O)[N-]CN(C)C | N | 15.234 |
| COC(=O)C([NH-])C(=O)NCN(C)C | N | 16.061 |

COC(=O)C(N)C(=O)NCNC(C)=O

| ion formed | atom | deprotonation enthalpy (eV) |
| --- | --- | --- |
| COC(=O)[C-](N)C(=O)NCNC(C)=O | C | 14.763 |
| COC(=O)C(N)C(=O)[N-]CNC(C)=O | N | 14.851 |
| COC(=O)C(N)C(=O)NC[N-]C(C)=O | N | 15.082 |
| [CH2-]C(=O)NCNC(=O)C(N)C(=O)OC | C | 15.829 |
| COC(=O)C([NH-])C(=O)NCNC(C)=O | N | 16.030 |

COC(=O)C(N)C(=O)NCO

| ion formed | atom | deprotonation enthalpy (eV) |
| --- | --- | --- |
| COC(=O)[C-](N)C(=O)NCO | C | 14.809 |
| COC(=O)C(N)C(=O)[N-]CO | N | 15.100 |
| COC(=O)C(N)C(=O)NC[O-] | O | 15.701 |
| COC(=O)C([NH-])C(=O)NCO | N | 15.988 |

COC(=O)C(N)C(=O)NCOc1ccccc1

| ion formed | atom | deprotonation enthalpy (eV) |
| --- | --- | --- |
| COC(=O)[C-](N)C(=O)NCOc1ccccc1 | C | 14.823 |
| COC(=O)C(N)C(=O)[N-]COc1ccccc1 | N | 15.044 |